Computed reaction thermochemistry (isolated molecules, 298.15 K, from a machine-learned potential, ±3 kJ/mol)

| reaction | ΔH (kJ/mol) |
| --- | --- |
| CS(=O)(=O)c1nncs1 + ClCl (chlorine) → O=S(=O)(CCl)c1nncs1 + Cl (hydrogen chloride) | -93 |
| CS(=O)(=O)c1nncs1 + O[N+](=O)[O-] (nitric acid) → CS(=O)(=O)c1nnc([N+](=O)[O-])s1 + O (water) | -75 |
| CS(=O)(=O)c1nncs1 + ClCl (chlorine) → CS(=O)(=O)c1nnc(Cl)s1 + Cl (hydrogen chloride) | -104 |
| C=CCSC=CC(F)F + O (water) → CC(O)CSC=CC(F)F | -53 |
| C=CCSC=CC(F)F + [H][H] (hydrogen) → CCCSC=CC(F)F | -125 |
| C=CCSC=CC(F)F + [H][H] (hydrogen) → C=CCSCCC(F)F | -126 |
| C=CCSC=CC(F)F + C=CC=C (1,3-butadiene) → FC(F)C=CSCC1CC=CCC1 | -166 |
| C=CCSC=CC(F)F + C (methane) → C=CCSC=CC + FCF | 28 |
| C=CCSC=CC(F)F + BrBr (bromine) → FC(F)C=CSCC(Br)CBr | -114 |
| C=CCSC=CC(F)F + OO (hydrogen peroxide) → C=CCS(=O)C=CC(F)F + O (water) | -203 |
| C=CCSC=CC(F)F + Br (hydrogen bromide) → FC(F)C=CSCCCBr | -73 |